Se8 clusters (±0.5 kcal/mol), calculated

| isomer | shape | neighbours per atom | mean bond (Å) | relative energy (kcal/mol) |
| --- | --- | --- | --- | --- |
| A | flattened | 2.0 | 2.32 | 0 |
| B | flattened | 2.0 | 2.33 | 6 |
| C | flattened | 2.0 | 2.33 | 7 |
| D | compact | 2.0 | 2.36 | 11 |
| E | flattened | 2.0 | 2.34 | 12 |
| F | compact | 1.8 | 2.31 | 14 |
| G | compact | 2.0 | 2.34 | 15 |
| H | compact | 2.0 | 2.37 | 19 |

Isomer A (Å):
8
Se8
Se      0.592      1.525     -4.637
Se     -0.789     -0.442      0.022
Se      0.456      3.248     -3.087
Se      1.188     -1.683     -2.863
Se     -1.378      2.768     -1.747
Se     -0.522      1.856      0.209
Se      1.289     -1.285     -0.578
Se      2.265      0.105     -3.879

Isomer B (Å):
8
Se8
Se     -1.658      2.450     -1.254
Se      1.796     -1.194     -1.812
Se      0.204      1.926     -2.614
Se      1.842      0.533      1.338
Se      1.320     -1.539      0.438
Se     -0.070     -0.357     -2.919
Se     -1.666      0.754      0.308
Se     -0.278      1.282      2.071

Isomer C (Å):
atom,x,y,z
Se,-0.196,0.396,-4.383
Se,-0.411,0.025,0.332
Se,-1.898,1.202,-2.909
Se,2.102,-1.183,-1.969
Se,-0.827,2.983,-1.954
Se,-0.749,2.286,0.331
Se,1.901,-0.277,0.156
Se,1.807,0.699,-3.325